Conformers, computed (isolated molecules, atoms numbered as in the SMILES, hydrogens last, ±0.4 kJ/mol)

CCO[C@]1(NN)[C@@](C=O)(C(=O)O)[C@@]1(N(C)C(=O)OC)[N+](=O)[O-]

| conformer | shape | ΔE (kJ/mol) |
| --- | --- | --- |
| 1 | C1-C2-O3-C4 104°; C2-O3-C4-N5 -37°; O3-C4-N5-N6 97°; C4-N5-N6-H29 -141°; C4-C7-C8-O9 134°; hydrogen bond N5-H···O11 2.10 Å; hydrogen bond N6-H···O21 2.29 Å | 0.00 |
| 2 | C1-C2-O3-C4 170°; C2-O3-C4-N5 64°; O3-C4-N5-N6 55°; C4-N5-N6-H29 -90°; C4-C7-C8-O9 130° | 2.25 |
| 3 | C1-C2-O3-C4 145°; C2-O3-C4-N5 -54°; O3-C4-N5-N6 -62°; C4-N5-N6-H29 -43°; C4-C7-C8-O9 133°; hydrogen bond N5-H···O22 2.01 Å | 2.74 |
| 4 | C1-C2-O3-C4 63°; C2-O3-C4-N5 48°; O3-C4-N5-N6 72°; C4-N5-N6-H29 45°; C4-C7-C8-O9 -45°; hydrogen bond N5-H···O11 2.16 Å | 6.08 |
| 5 | C1-C2-O3-C4 178°; C2-O3-C4-N5 -27°; O3-C4-N5-N6 76°; C4-N5-N6-H29 88°; C4-C7-C8-O9 142°; hydrogen bond N5-H···O11 1.96 Å; hydrogen bond N6-H···O22 2.12 Å; hydrogen bond O12-H···O9 1.68 Å | 7.06 |

CCO[C@]1(NN)Cc2nnsc2[C@]1(C)C#Cc1ncnc(O)c1N

| conformer | shape | ΔE (kJ/mol) |
| --- | --- | --- |
| 1 | C1-C2-O3-C4 173°; C2-O3-C4-N5 176°; O3-C4-N5-N6 47°; C4-N5-N6-H31 -29°; N20-C21-O22-H39 0° | 0.00 |
| 2 | C1-C2-O3-C4 -158°; C2-O3-C4-N5 72°; O3-C4-N5-N6 -169°; C4-N5-N6-H31 -96°; N20-C21-O22-H39 0° | 4.79 |
| 3 | C1-C2-O3-C4 177°; C2-O3-C4-N5 174°; O3-C4-N5-N6 61°; C4-N5-N6-H31 -159°; N20-C21-O22-H39 0° | 9.35 |
| 4 | C1-C2-O3-C4 173°; C2-O3-C4-N5 172°; O3-C4-N5-N6 58°; C4-N5-N6-H31 27°; N20-C21-O22-H39 0° | 11.20 |
| 5 | C1-C2-O3-C4 -178°; C2-O3-C4-N5 55°; O3-C4-N5-N6 55°; C4-N5-N6-H31 168°; N20-C21-O22-H39 0° | 11.82 |

CCO[C@]1(NN)Cc2nnsc2[C@@]1(C)C#Cc1ncnc(O)c1N

| conformer | shape | ΔE (kJ/mol) |
| --- | --- | --- |
| 1 | C1-C2-O3-C4 117°; C2-O3-C4-N5 65°; O3-C4-N5-N6 45°; C4-N5-N6-H31 94°; N20-C21-O22-H39 0° | 0.00 |
| 2 | C1-C2-O3-C4 -177°; C2-O3-C4-N5 166°; O3-C4-N5-N6 -56°; C4-N5-N6-H31 34°; N20-C21-O22-H39 0° | 2.07 |
| 3 | C1-C2-O3-C4 -178°; C2-O3-C4-N5 63°; O3-C4-N5-N6 37°; C4-N5-N6-H31 94°; N20-C21-O22-H39 0° | 5.79 |
| 4 | C1-C2-O3-C4 -169°; C2-O3-C4-N5 -45°; O3-C4-N5-N6 -73°; C4-N5-N6-H31 -97°; N20-C21-O22-H39 0° | 10.65 |
| 5 | C1-C2-O3-C4 -176°; C2-O3-C4-N5 166°; O3-C4-N5-N6 -63°; C4-N5-N6-H31 80°; N20-C21-O22-H39 0° | 14.29 |

CCO[C@]1(NO)C[C@@]2([N+](=O)[O-])C[C@]21S

| conformer | shape | ΔE (kJ/mol) |
| --- | --- | --- |
| 1 | C1-C2-O3-C4 162°; C2-O3-C4-N5 69°; O3-C4-N5-O6 -70°; C4-N5-O6-H21 -127°; C7-C8-N9-O10 2° | 0.00 |
| 2 | C1-C2-O3-C4 168°; C2-O3-C4-N5 54°; O3-C4-N5-O6 46°; C4-N5-O6-H21 117°; C7-C8-N9-O10 -176° | 0.96 |
| 3 | C1-C2-O3-C4 167°; C2-O3-C4-N5 62°; O3-C4-N5-O6 178°; C4-N5-O6-H21 128°; C7-C8-N9-O10 -176° | 2.45 |
| 4 | C1-C2-O3-C4 -172°; C2-O3-C4-N5 68°; O3-C4-N5-O6 178°; C4-N5-O6-H21 128°; C7-C8-N9-O10 1° | 2.95 |
| 5 | C1-C2-O3-C4 159°; C2-O3-C4-N5 166°; O3-C4-N5-O6 -60°; C4-N5-O6-H21 50°; C7-C8-N9-O10 7°; hydrogen bond O6-H···O3 2.18 Å | 10.16 |